Computed enthalpies of homolysis (gas phase, 298.15 K, ±0.4 kcal/mol)

C=CC(C)(C)CCl

bond: radicals formed | enthalpy of homolysis (kcal/mol)
- C-C: vinyl radical ([CH]=C) + C[C](C)CCl | 95.2
- C-C: C=C[C](C)CCl + methyl radical ([CH3]) | 73.2
- C-C: C=C[C](C)C + [CH2]Cl | 72.0
- C-Cl: [CH2]C(C)(C)C=C + chlorine atom ([Cl]) | 85.7
- C-H: [CH]=CC(C)(C)CCl + hydrogen atom ([H]) | 110.7
- C-H: C=[C]C(C)(C)CCl + hydrogen atom ([H]) | 107.9
- C-H: [CH2]C(C)(C=C)CCl + hydrogen atom ([H]) | 102.8
- C-H: C=CC(C)(C)[CH]Cl + hydrogen atom ([H]) | 98.3

C=CC(C)(C)CF

- C-C: vinyl radical ([CH]=C) + C[C](C)CF | 97.7
- C-C: C=C[C](C)CF + methyl radical ([CH3]) | 74.3
- C-C: C=C[C](C)C + [CH2]F | 75.3
- C-F: [CH2]C(C)(C)C=C + fluorine atom ([F]) | 113.8
- C-H: [CH]=CC(C)(C)CF + hydrogen atom ([H]) | 110.7
- C-H: C=[C]C(C)(C)CF + hydrogen atom ([H]) | 107.9
- C-H: [CH2]C(C)(C=C)CF + hydrogen atom ([H]) | 102.7
- C-H: C=CC(C)(C)[CH]F + hydrogen atom ([H]) | 100.3

C=CC(C)(C)CN

- C-C: vinyl radical ([CH]=C) + C[C](C)CN | 98.5
- C-C: C=C[C](C)CN + methyl radical ([CH3]) | 74.8
- C-C: C=C[C](C)C + [CH2]N | 66.2
- C-N: [CH2]C(C)(C)C=C + amino radical ([NH2]) | 87.0
- C-H: [CH]=CC(C)(C)CN + hydrogen atom ([H]) | 110.6
- C-H: C=[C]C(C)(C)CN + hydrogen atom ([H]) | 107.5
- C-H: [CH2]C(C)(C=C)CN + hydrogen atom ([H]) | 102.3
- C-H: C=CC(C)(C)[CH]N + hydrogen atom ([H]) | 92.3
- N-H: C=CC(C)(C)C[NH] + hydrogen atom ([H]) | 99.9

C=CC(C)(C)CN(C)C

- C-C: vinyl radical ([CH]=C) + C[C](C)CN(C)C | 95.2
- C-C: C=C[C](C)CN(C)C + methyl radical ([CH3]) | 70.7
- C-C: C=C[C](C)C + [CH2]N(C)C | 62.5
- C-N: [CH2]C(C)(C)C=C + C[N]C | 78.2
- C-N: C=CC(C)(C)C[N]C + methyl radical ([CH3]) | 75.7
- C-H: [CH]=CC(C)(C)CN(C)C + hydrogen atom ([H]) | 110.4
- C-H: C=[C]C(C)(C)CN(C)C + hydrogen atom ([H]) | 107.3
- C-H: [CH2]C(C)(C=C)CN(C)C + hydrogen atom ([H]) | 102.4
- C-H: C=CC(C)(C)[CH]N(C)C + hydrogen atom ([H]) | 92.4
- C-H: [CH2]N(C)CC(C)(C)C=C + hydrogen atom ([H]) | 91.5